Conformers of C[Si](C)(C)C[Si](C)(C)[C@]12NCC[C@H]1CCO2, calculated (isolated molecules, atoms numbered as in the SMILES, hydrogens last, from a machine-learned potential, ±0.4 kJ/mol)

conformer	shape	ΔE (kJ/mol)
1	C1-Si2-C5-Si6 -44°; Si2-C5-Si6-C7 -172°; C5-Si6-C9-N10 -52°	0.00
2	C1-Si2-C5-Si6 -166°; Si2-C5-Si6-C7 79°; C5-Si6-C9-N10 67°	3.10
3	C1-Si2-C5-Si6 -45°; Si2-C5-Si6-C7 -169°; C5-Si6-C9-N10 -55°	3.81
4	C1-Si2-C5-Si6 58°; Si2-C5-Si6-C7 62°; C5-Si6-C9-N10 -174°	6.32
5	C1-Si2-C5-Si6 65°; Si2-C5-Si6-C7 -23°; C5-Si6-C9-N10 61°	8.36